**Computed enthalpies of isomers (gas phase, 298.15 K)**

C15H13F (±0.011 eV)

| isomer | ΔH relative to the lowest isomer listed (eV) |
| --- | --- |
| Fc1ccc(/C=C\Cc2ccccc2)cc1 | 0.068 |
| Fc1ccc(/C=C/Cc2ccccc2)cc1 | 0.000 |

C7H11NO2 (±0.009 eV)

| isomer | ΔH relative to the lowest isomer listed (eV) |
| --- | --- |
| C#CCC/C(CCO)=N/O | 0.073 |
| C#CCC/C(CCO)=N\O | 0.000 |

C8H13NO3 (±0.01 eV)

| isomer | ΔH relative to the lowest isomer listed (eV) |
| --- | --- |
| O=[N+]([O-])O[C@H]1CCC[C@H]1C1CC1 | 0.024 |
| O=[N+]([O-])O[C@H]1CCC[C@@H]1C1CC1 | 0.000 |

C4H4F3N3O (±0.02 eV)

| isomer | ΔH relative to the lowest isomer listed (eV) |
| --- | --- |
| FC(F)[C@H](F)Oc1cn[nH]n1 | 1.342 |
| COc1nncn1C(F)(F)F | 0.820 |
| Nc1cc(OC(F)(F)F)n[nH]1 | 0.277 |
| FC(F)(F)OCc1nc[nH]n1 | 0.000 |

C8H15NO (±0.009 eV)

| isomer | ΔH relative to the lowest isomer listed (eV) |
| --- | --- |
| CC[C@H]1CCC[C@H]1C(N)=O | 0.046 |
| CC[C@H]1CCC[C@@H]1C(N)=O | 0.000 |

C7H9NO3 (±0.009 eV)

| isomer | ΔH relative to the lowest isomer listed (eV) |
| --- | --- |
| O=C/C=N\OC(=O)CC1CC1 | 0.137 |
| O=C/C=N/OC(=O)CC1CC1 | 0.000 |

C8H15NO (±0.009 eV)

| isomer | ΔH relative to the lowest isomer listed (eV) |
| --- | --- |
| C=CO[C@H](N)/C=C\C(C)C | 0.065 |
| C=CO[C@H](N)/C=C/C(C)C | 0.000 |

C9H8F2O (±0.02 eV)

| isomer | ΔH relative to the lowest isomer listed (eV) |
| --- | --- |
| FC(F)c1ccc([C@H]2CO2)cc1 | 1.192 |
| O=Cc1cccc(CC(F)F)c1 | 0.000 |
| CC(=O)c1ccccc1C(F)F | 0.000 |